# Reaction thermochemistry (computed, isolated molecules, 298.15 K, ±0.6 kcal/mol)

reaction	type	ΔH (kcal/mol)
CC(C)C(O)C=CCl + chlorine (ClCl) → CC(CCl)C(O)C=CCl + hydrogen chloride (Cl)	chlorination of a saturated carbon	-28.4
CC(C)C(O)C=CCl + bromine (BrBr) → CC(C)C(O)C(Br)C(Cl)Br	addition of bromine to the C=C bond	-23.5
C=CCCPS + 1,3-butadiene (C=CC=C) → SPCCC1CC=CCC1	Diels-Alder reaction with 1,3-butadiene	-38.4
C=CCCPS + hydrogen ([H][H]) → CCCCPS	hydrogenation of the C=C bond	-29.9